## Computed bond strengths (gas phase, 298.15 K, some bonds left out, machine-learned potential, ±1.8 kJ/mol)

### NC=CC(F)F

bond,radicals formed,bond dissociation enthalpy (kJ/mol)
C-H,NC=[C]C(F)F + hydrogen atom ([H]),478
C-C,[CH]=CN + F[CH]F,453
C-H,N[C]=CC(F)F + hydrogen atom ([H]),451
C-F,NC=C[CH]F + fluorine atom ([F]),446
C-N,amino radical ([NH2]) + [CH]=CC(F)F,439
C-H,NC=C[C](F)F + hydrogen atom ([H]),384
N-H,[NH]C=CC(F)F + hydrogen atom ([H]),381

### NC=CC1CO1

bond,radicals formed,bond dissociation enthalpy (kJ/mol)
C-H,NC=[C]C1CO1 + hydrogen atom ([H]),471
C-C,[CH]=CN + [CH]1CO1,462
C-H,N[C]=CC1CO1 + hydrogen atom ([H]),453
C-N,amino radical ([NH2]) + [CH]=CC1CO1,437
C-H,NC=CC1[CH]O1 + hydrogen atom ([H]),435
C-H,NC=C[C]1CO1 + hydrogen atom ([H]),389
N-H,[NH]C=CC1CO1 + hydrogen atom ([H]),370

### NC=CCC(=O)O

bond,radicals formed,bond dissociation enthalpy (kJ/mol)
C-H,NC=[C]CC(=O)O + hydrogen atom ([H]),474
C-O,NC=CC[C]=O + hydroxyl radical ([OH]),458
C-H,N[C]=CCC(=O)O + hydrogen atom ([H]),449
C-N,amino radical ([NH2]) + [CH]=CCC(=O)O,436
C-C,[CH]=CN + [CH2]C(=O)O,418
N-H,[NH]C=CCC(=O)O + hydrogen atom ([H]),379
C-C,[CH2]C=CN + O=[C]O,322
C-H,NC=C[CH]C(=O)O + hydrogen atom ([H]),315

### NC=CCF

bond,radicals formed,bond dissociation enthalpy (kJ/mol)
C-H,NC=[C]CF + hydrogen atom ([H]),468
C-H,N[C]=CCF + hydrogen atom ([H]),452
C-C,[CH]=CN + [CH2]F,438
C-N,amino radical ([NH2]) + [CH]=CCF,434
C-F,[CH2]C=CN + fluorine atom ([F]),401
N-H,[NH]C=CCF + hydrogen atom ([H]),370
C-H,NC=C[CH]F + hydrogen atom ([H]),355